## Vibrations, computed (gas phase, harmonic)

### N#C[C@H]1CCCC[C@@H]1O, C7H11NO

Frequencies (harmonic, cm-1): 106, 144, 170, 229, 240, 316, 359, 386, 435, 471, 552, 594, 687, 788, 827, 860, 878, 915, 969, 1012, 1035, 1058, 1071, 1126, 1136, 1152, 1185, 1245, 1279, 1305, 1323, 1337, 1363, 1380, 1391, 1400, 1409, 1440, 1487, 1490, 1497, 1508, 2289, 3020, 3033, 3035, 3044, 3059, 3075, 3077, 3089, 3096, 3112, 3845
Zero-point energy: 456.5 kJ/mol
Entropy at 298.15 K (vibrations below 60 cm^-1 counted as 60): 374.5 J/(mol K)
Rotational constants (GHz): 2.170, 1.510, 1.275

### CC/C=C/OCc1ccc(F)cc1, C11H13FO

Frequencies (harmonic, cm-1): 26, 33, 62, 103, 146, 171, 194, 252, 298, 336, 351, 398, 421, 424, 438, 498, 549, 633, 646, 709, 771, 783, 818, 832, 842, 858, 930, 952, 960, 978, 982, 1033, 1044, 1050, 1096, 1113, 1158, 1174, 1208, 1234, 1264, 1289, 1294, 1313, 1319, 1333, 1358, 1382, 1401, 1414, 1450, 1491, 1504, 1505, 1513, 1553, 1646, 1661, 1711, 3027, 3028, 3036, 3069, 3097, 3112, 3119, 3173, 3180, 3190, 3197, 3216, 3217
Zero-point energy: 565.6 kJ/mol
Entropy at 298.15 K (vibrations below 60 cm^-1 counted as 60): 465.5 J/(mol K)
Rotational constants (GHz): 1.118, 0.468, 0.386

### CC/C=C\OCc1ccc(F)cc1, C11H13FO

Frequencies (harmonic, cm-1): 12, 15, 33, 54, 131, 156, 216, 245, 282, 328, 336, 406, 420, 425, 498, 525, 572, 640, 671, 711, 758, 771, 809, 831, 841, 858, 881, 934, 951, 979, 981, 1033, 1041, 1049, 1096, 1112, 1136, 1171, 1176, 1234, 1259, 1264, 1301, 1307, 1320, 1336, 1348, 1394, 1411, 1436, 1453, 1494, 1504, 1506, 1514, 1553, 1646, 1660, 1724, 3018, 3036, 3037, 3091, 3100, 3114, 3120, 3150, 3178, 3183, 3194, 3217, 3217
Zero-point energy: 564.7 kJ/mol
Entropy at 298.15 K (vibrations below 60 cm^-1 counted as 60): 471.2 J/(mol K)
Rotational constants (GHz): 1.742, 0.343, 0.309

### NN[C@H]1CC[C@H]([C@H](O)c2cnccn2)C1, C10H16N4O

Frequencies (harmonic, cm-1): 27, 36, 56, 89, 125, 154, 199, 213, 264, 271, 300, 313, 378, 408, 419, 463, 481, 518, 606, 635, 658, 705, 717, 777, 802, 841, 849, 861, 871, 894, 941, 946, 960, 990, 994, 1003, 1013, 1038, 1057, 1079, 1093, 1114, 1138, 1151, 1180, 1198, 1203, 1222, 1235, 1264, 1287, 1300, 1304, 1313, 1326, 1336, 1338, 1346, 1363, 1386, 1404, 1425, 1460, 1480, 1484, 1494, 1509, 1510, 1584, 1629, 1671, 2982, 3007, 3047, 3053, 3057, 3072, 3096, 3120, 3122, 3175, 3185, 3202, 3446, 3465, 3581, 3700
Zero-point energy: 699.8 kJ/mol
Entropy at 298.15 K (vibrations below 60 cm^-1 counted as 60): 488.6 J/(mol K)
Rotational constants (GHz): 1.047, 0.368, 0.314

### NN[C@H]1CC[C@H]([C@@H](O)c2cnccn2)C1, C10H16N4O

Frequencies (harmonic, cm-1): 22, 34, 64, 71, 96, 167, 180, 222, 270, 283, 320, 326, 347, 399, 403, 438, 453, 515, 559, 622, 666, 699, 714, 784, 802, 847, 852, 868, 879, 888, 945, 957, 964, 976, 992, 1000, 1038, 1052, 1064, 1082, 1098, 1120, 1121, 1169, 1174, 1187, 1198, 1216, 1242, 1250, 1279, 1294, 1298, 1314, 1323, 1331, 1340, 1351, 1359, 1386, 1401, 1426, 1459, 1482, 1492, 1507, 1510, 1517, 1582, 1627, 1683, 2952, 3027, 3037, 3051, 3062, 3075, 3085, 3097, 3125, 3175, 3182, 3199, 3423, 3521, 3569, 3757
Zero-point energy: 699.4 kJ/mol
Entropy at 298.15 K (vibrations below 60 cm^-1 counted as 60): 492.9 J/(mol K)
Rotational constants (GHz): 1.145, 0.327, 0.293